# Reaction enthalpies from bond strengths, calculated (gas phase, 298.15 K, bond dissociation enthalpies in kcal/mol, ±0.5 kcal/mol)

CS(=O)(=O)OCO + O → O=S(=O)(O)OCO + C; broken S-C in CS(=O)(=O)OCO 78.8, O-H in O 118.6; formed S-O in O=S(=O)(O)OCO 93.3, C-H in C 104.7; ΔH 197.4 - 198.0 = -0.6 kcal/mol

Cc1cnns1 + CCl → CCc1cnns1 + Cl; broken C-H in Cc1cnns1 89.5, C-Cl in CCl 83.6; formed C-C in CCc1cnns1 77.5, H-Cl in Cl 103.0; ΔH 173.1 - 180.5 = -7.4 kcal/mol

C=CCF + CCl → CCF + C=CCl; broken C-C in C=CCF 101.7, C-Cl in CCl 83.6; formed C-C in CCF 92.8, C-Cl in C=CCl 94.6; ΔH 185.3 - 187.4 = -2.1 kcal/mol

CSCC(C)N + OO → CO + CSCC(N)O; broken C-C in CSCC(C)N 81.7, O-O in OO 50.1; formed C-O in CO 91.8, C-O in CSCC(N)O 93.3; ΔH 131.8 - 185.1 = -53.3 kcal/mol